# Computed geometry and vibrations of O=C1N[C@H](c2ccccc2)[C@H]1[C@@H]1CO1, C11H11NO2 (isolated molecules, Å, at the energy minimum)

Vibrational wavenumbers, cm⁻¹: 31, 52, 72, 92, 158, 179, 222, 269, 334, 381, 410, 424, 473, 520, 574, 625, 634, 711, 728, 748, 774, 804, 841, 863, 907, 924, 930, 964, 992, 1001, 1009, 1018, 1043, 1052, 1099, 1102, 1109, 1172, 1176, 1181, 1183, 1196, 1200, 1239, 1262, 1282, 1316, 1349, 1355, 1390, 1400, 1436, 1491, 1530, 1534, 1635, 1655, 1851, 3065, 3093, 3122, 3130, 3171, 3178, 3188, 3198, 3208, 3227, 3612
Zero-point energy: 5.461 eV
Entropy at 298.15 K (vibrations below 60 cm^-1 counted as 60): 453.6 J/(mol K)
Rotational constants (GHz): 1.577, 0.404, 0.352

25
C11H11NO2
O 1.16 2.83 1.82
C 0.94 1.88 1.12
N 1.11 1.65 -0.22
C 0.75 0.23 -0.17
C -0.33 -0.22 -1.10
C -1.41 0.61 -1.40
C -2.43 0.16 -2.22
C -2.39 -1.13 -2.75
C -1.32 -1.96 -2.45
C -0.29 -1.50 -1.63
C 0.37 0.47 1.33
C 1.07 -0.39 2.33
C 1.82 0.18 3.45
O 2.50 -0.33 2.29
H 1.65 2.17 -0.89
H 1.63 -0.42 -0.24
H -1.44 1.62 -1.00
H -3.27 0.81 -2.45
H -3.19 -1.48 -3.39
H -1.28 -2.96 -2.87
H 0.55 -2.15 -1.41
H -0.71 0.47 1.49
H 0.68 -1.40 2.44
H 1.86 1.26 3.56
H 1.96 -0.41 4.35